Computed conformers (isolated molecules, atoms numbered as in the SMILES, hydrogens last, ±0.1 kcal/mol)

C=C[C@]1(CCO)C[C@@]1(C=O)OC(F)(F)F:

conformer	shape	ΔE (kcal/mol)
1	C1-C2-C3-C4 112°; C2-C3-C4-C5 54°; C3-C4-C5-O6 46°; C4-C5-O6-H23 51°; C7-C8-C9-O10 149°; hydrogen bond O6-H···O11 2.27 Å	0.00
2	C1-C2-C3-C4 114°; C2-C3-C4-C5 63°; C3-C4-C5-O6 179°; C4-C5-O6-H23 -70°; C7-C8-C9-O10 150°	1.75
3	C1-C2-C3-C4 -90°; C2-C3-C4-C5 -72°; C3-C4-C5-O6 60°; C4-C5-O6-H23 60°; C7-C8-C9-O10 153°	3.11
4	C1-C2-C3-C4 -81°; C2-C3-C4-C5 -54°; C3-C4-C5-O6 81°; C4-C5-O6-H23 -49°; C7-C8-C9-O10 154°	4.07

C=C[C@]1(CCO)CC[C@H](C)c2[nH]cc(F)c21:

conformer	shape	ΔE (kcal/mol)
1	C1-C2-C3-C4 -125°; C2-C3-C4-C5 176°; C3-C4-C5-O6 -176°; C4-C5-O6-H24 62°	0.00
2	C1-C2-C3-C4 -131°; C2-C3-C4-C5 157°; C3-C4-C5-O6 51°; C4-C5-O6-H24 -75°	0.15
3	C1-C2-C3-C4 -125°; C2-C3-C4-C5 178°; C3-C4-C5-O6 81°; C4-C5-O6-H24 64°	0.52
4	C1-C2-C3-C4 -128°; C2-C3-C4-C5 173°; C3-C4-C5-O6 180°; C4-C5-O6-H24 -59°	0.73
5	C1-C2-C3-C4 -119°; C2-C3-C4-C5 -70°; C3-C4-C5-O6 64°; C4-C5-O6-H24 55°	1.11

C=C[C@]1(CCO)CC[C@@H](C)c2[nH]cc(F)c21:

conformer	shape	ΔE (kcal/mol)
1	C1-C2-C3-C4 -141°; C2-C3-C4-C5 70°; C3-C4-C5-O6 -66°; C4-C5-O6-H24 75°	0.00
2	C1-C2-C3-C4 -125°; C2-C3-C4-C5 -173°; C3-C4-C5-O6 -67°; C4-C5-O6-H24 46°	1.00
3	C1-C2-C3-C4 -129°; C2-C3-C4-C5 170°; C3-C4-C5-O6 170°; C4-C5-O6-H24 170°	1.43
4	C1-C2-C3-C4 -139°; C2-C3-C4-C5 66°; C3-C4-C5-O6 -174°; C4-C5-O6-H24 -177°	1.61
5	C1-C2-C3-C4 -138°; C2-C3-C4-C5 62°; C3-C4-C5-O6 85°; C4-C5-O6-H24 -92°	2.01

C=C[C@]1(CCO)OC[C@H]2O[C@H]3NCN[C@H]3[C@H]2S1:

conformer	shape	ΔE (kcal/mol)
1	C1-C2-C3-C4 131°; C2-C3-C4-C5 -61°; C3-C4-C5-O6 -70°; C4-C5-O6-H25 51°; hydrogen bond O6-H···O7 2.03 Å	0.00
2	C1-C2-C3-C4 131°; C2-C3-C4-C5 -61°; C3-C4-C5-O6 -70°; C4-C5-O6-H25 52°; hydrogen bond O6-H···O7 2.05 Å	2.47
3	C1-C2-C3-C4 131°; C2-C3-C4-C5 -61°; C3-C4-C5-O6 -176°; C4-C5-O6-H25 -66°	2.53
4	C1-C2-C3-C4 126°; C2-C3-C4-C5 61°; C3-C4-C5-O6 179°; C4-C5-O6-H25 -65°	3.40
5	C1-C2-C3-C4 -119°; C2-C3-C4-C5 -179°; C3-C4-C5-O6 60°; C4-C5-O6-H25 -23°; hydrogen bond O6-H···O7 1.90 Å; hydrogen bond N14-H···O6 2.16 Å	3.71

C=C[C@]1(CCO)OC[C@H]2O[C@H]3NCN[C@@H]3[C@@H]2S1:

conformer	shape	ΔE (kcal/mol)
1	C1-C2-C3-C4 -111°; C2-C3-C4-C5 -165°; C3-C4-C5-O6 78°; C4-C5-O6-H25 -54°; hydrogen bond O6-H···O7 2.02 Å	0.00
2	C1-C2-C3-C4 -106°; C2-C3-C4-C5 -53°; C3-C4-C5-O6 -67°; C4-C5-O6-H25 34°; hydrogen bond O6-H···O7 1.98 Å	0.89
3	C1-C2-C3-C4 -114°; C2-C3-C4-C5 -176°; C3-C4-C5-O6 -87°; C4-C5-O6-H25 57°	1.23
4	C1-C2-C3-C4 -111°; C2-C3-C4-C5 -168°; C3-C4-C5-O6 -178°; C4-C5-O6-H25 -180°	1.38
5	C1-C2-C3-C4 -32°; C2-C3-C4-C5 -62°; C3-C4-C5-O6 -69°; C4-C5-O6-H25 62°; C2 on C3 equatorial; C4 on C3 axial; O10 on C9 equatorial; C15 on C16 equatorial; hydrogen bond O6-H···O7 2.13 Å	1.64

C=C[C@]1(CCO)OC[C@@H]2O[C@H]3NCN[C@@H]3[C@H]2S1:

conformer	shape	ΔE (kcal/mol)
1	C1-C2-C3-C4 -100°; C2-C3-C4-C5 -166°; C3-C4-C5-O6 77°; C4-C5-O6-H25 -54°; C2 on C3 axial; C4 on C3 equatorial; O10 on C9 equatorial; C15 on C16 equatorial; hydrogen bond O6-H···O7 2.02 Å	0.00
2	C1-C2-C3-C4 100°; C2-C3-C4-C5 -66°; C3-C4-C5-O6 -74°; C4-C5-O6-H25 47°; C2 on C3 axial; C4 on C3 equatorial; O10 on C9 equatorial; C15 on C16 equatorial; hydrogen bond O6-H···O7 1.99 Å	0.48
3	C1-C2-C3-C4 96°; C2-C3-C4-C5 -174°; C3-C4-C5-O6 76°; C4-C5-O6-H25 -52°; C2 on C3 axial; C4 on C3 equatorial; O10 on C9 equatorial; C15 on C16 equatorial; hydrogen bond O6-H···O7 2.02 Å	1.62
4	C1-C2-C3-C4 -102°; C2-C3-C4-C5 -172°; C3-C4-C5-O6 179°; C4-C5-O6-H25 -179°; C2 on C3 axial; C4 on C3 equatorial; O10 on C9 equatorial; C15 on C16 equatorial	2.38
5	C1-C2-C3-C4 -98°; C2-C3-C4-C5 -62°; C3-C4-C5-O6 68°; C4-C5-O6-H25 57°; C2 on C3 axial; C4 on C3 equatorial; O10 on C9 equatorial; C15 on C16 equatorial	2.55